# Computed proton affinities (isolated molecules, 298.15 K, ±0.4 kcal/mol)

## CCC1CC1CCO

ion formed: atom, proton affinity (kcal/mol)
- CCC1CC1CC[OH2+]: O, 196.2

## CCC1CC1CN

- CCC1CC1C[NH3+]: N, 222.4